## Heats of reaction, calculated (gas phase, 298.15 K, from a machine-learned potential, ±3 kJ/mol)

reaction: type; reaction enthalpy (kJ/mol)
CC(=O)C1OCCNC1Cl + hydrogen chloride (Cl) → CC(=O)C1CNCCO1 + chlorine (ClCl): reverse of the chlorination of a saturated carbon; 127.4
CC(O)(O)C1CNCCO1 → CC(=O)C1CNCCO1 + water (O): reverse of the hydration of the carbonyl group; 30.6
CC(=O)N1CCOC(C(C)CCl)C1 + hydrogen chloride (Cl) → CC(=O)N1CCOC(C(C)C)C1 + chlorine (ClCl): reverse of the chlorination of a saturated carbon; 122.0
ethane (CC) + CCC1CN(C(C)=O)CCO1 → CC(=O)N1CCOC(C(C)C)C1 + methane (C): reverse of the exchange of groups with methane; -15.2
CC(=O)N1CCOC(C(=O)O)C1 + ammonia (N) → CC(=O)N1CCOC(C(N)=O)C1 + water (O): reverse of the hydrolysis of the C(=O)-N bond; -20.2
ethane (CC) + NC(=O)C1CN(C=O)CCO1 → CC(=O)N1CCOC(C(N)=O)C1 + methane (C): reverse of the exchange of groups with methane; -29.8
CC(=O)N1CC(C2CC2)OCC1Cl + hydrogen chloride (Cl) → CC(=O)N1CCOC(C2CC2)C1 + chlorine (ClCl): reverse of the chlorination of a saturated carbon; 134.2
CC(=O)N1CCOC(Cl)(C2CC2)C1 + hydrogen chloride (Cl) → CC(=O)N1CCOC(C2CC2)C1 + chlorine (ClCl): reverse of the chlorination of a saturated carbon; 147.1